# Computed molecules in contact (isolated molecules, best geometry found, against the relaxed molecules far apart, machine-learned potential, ±0.1 kcal/mol)

| pair | binding energy (kcal/mol) | closest contact |
| --- | --- | --- |
| nitromethane (C[N+](=O)[O-]) with isobutane (CC(C)C) | 2.5 | H···H 2.47 Å |
| O=C=C/C=C/[SiH3] with fluorobenzene (Fc1ccccc1) | 4.9 | H···H 2.93 Å |

21
C[N+](=O)[O-] and CC(C)C, binding energy 2.5 kcal/mol
C 2.56 1.41 -0.17
N 2.62 0.09 0.50
O 2.12 0.01 1.61
O 3.13 -0.84 -0.11
H 2.64 2.17 0.59
H 1.60 1.46 -0.66
H 3.36 1.45 -0.90
C -2.42 0.48 -0.20
C -1.05 -0.11 0.10
C -0.40 -0.62 -1.18
C -1.16 -1.23 1.13
H -3.08 -0.28 -0.62
H -2.35 1.30 -0.93
H -2.89 0.88 0.70
H -0.42 0.67 0.52
H -1.02 -1.40 -1.63
H 0.58 -1.06 -0.99
H -0.28 0.17 -1.92
H -1.63 -0.87 2.05
H -1.77 -2.05 0.74
H -0.18 -1.63 1.38

24
O=C=C/C=C/[SiH3] and Fc1ccccc1, binding energy 4.9 kcal/mol
O 1.90 2.75 1.73
C 1.92 1.59 1.70
C 1.94 0.27 1.67
C 0.74 -0.51 1.41
C 0.71 -1.85 1.33
Si -0.85 -2.77 0.98
H 2.90 -0.21 1.83
H -0.18 0.06 1.27
H 1.64 -2.39 1.46
H -0.84 -3.38 -0.37
H -1.05 -3.87 1.95
H -1.99 -1.84 1.06
F 1.76 0.12 -2.32
C 0.59 0.57 -1.83
C 0.55 1.83 -1.27
C -0.66 2.29 -0.75
C -1.80 1.48 -0.81
C -1.72 0.22 -1.39
C -0.52 -0.25 -1.91
H 1.44 2.44 -1.24
H -0.71 3.27 -0.31
H -2.73 1.84 -0.41
H -2.60 -0.41 -1.43
H -0.44 -1.23 -2.35